Isomers, computed (isolated molecules, 298.15 K)

C7H8O5 (±0.5 kcal/mol)

| isomer | ΔH relative to the lowest isomer listed (kcal/mol) |
| --- | --- |
| COC(=O)CC(=O)/C=C(\O)C=O | 14.2 |
| O=C(OCO)OCc1ccco1 | 14.0 |
| C#CCOC(=O)OCOC(C)=O | 36.5 |
| O=C(/C=C(\O)C(=O)O)C[C@H]1CO1 | 27.1 |
| COC(=O)/C(O)=C/C(=O)CC=O | 16.4 |
| COC(=O)[C@H]1C[C@@H](C=O)OC1=O | 4.1 |
| O=C/C(O)=C/C(=O)CCC(=O)O | 0.0 |
| C#CCOC(=O)OCC(=O)OC | 42.6 |

C12H17N3O2S (±0.3 kcal/mol)

| isomer | ΔH relative to the lowest isomer listed (kcal/mol) |
| --- | --- |
| CC[C@H]1CO[C@@H](NC(=O)c2cncnc2SC)C1 | 1.1 |
| CC[C@H]1CO[C@H](NC(=O)c2cncnc2SC)C1 | 0.0 |

C8H10O3 (±0.5 kcal/mol)

| isomer | ΔH relative to the lowest isomer listed (kcal/mol) |
| --- | --- |
| COC(=O)[C@H]1CC=CC(=O)C1 | 14.0 |
| O=C[C@H]1CCC(=O)[C@H](C=O)C1 | 22.6 |
| CC(C)(C)C1=CC(=O)OC1=O | 0.0 |
| O=C[C@H]1CC[C@H]([C@H]2CO2)C1=O | 46.3 |
| C=C[C@H]1CC[C@H](C(=O)O)C1=O | 11.0 |
| CC(=O)[C@H]1CC[C@H](C=O)C1=O | 16.8 |

C15H25NO5S (±0.9 kcal/mol)

| isomer | ΔH relative to the lowest isomer listed (kcal/mol) |
| --- | --- |
| C[C@H](O[C@]12CCO[C@H]1SCN2)C(=O)[C@@]1(CCO)CCCCO1 | 27.8 |
| CO[C@H]1C[C@H]2C[C@](C(N)=O)(S(=O)(=O)C3CCOCC3)CC[C@H]21 | 19.6 |
| CC(=O)[C@]1(C(N)=O)CCS[C@H](O[C@@H]2CCCOCOC2)CC1 | 11.6 |
| C[C@H]1C[C@H]2O[C@H](O)O[C@@]2([C@@H](O)[C@@H]2[C@H]3CN[C@H](CCO)S[C@H]32)C1 | 22.8 |
| CO[C@H](O[C@@H]1C[C@H](C(=O)OC(C)=O)SCN1)[C@H]1CCC[C@@H]1C | 0.0 |

C5H9NO2S (±0.19 kcal/mol)

| isomer | ΔH relative to the lowest isomer listed (kcal/mol) |
| --- | --- |
| NC[C@H]1C[C@@H](S)C(=O)O1 | 0.7 |
| NC[C@H]1C[C@H](S)C(=O)O1 | 0.0 |

C6H5N5O2S (±0.2 kcal/mol)

| isomer | ΔH relative to the lowest isomer listed (kcal/mol) |
| --- | --- |
| O=[N+]([O-])[C@H]1S[C@H]2Nc3cnnnc3[C@H]12 | 32.6 |
| O=[N+]([O-])[C@H]1S[C@@H]2Nc3cnnnc3[C@H]21 | 32.5 |
| O=[N+]([O-])[C@H]1S[C@@H]2Nc3cnnnc3[C@@H]21 | 0.0 |
| O=[N+]([O-])[C@H]1S[C@H]2Nc3cnnnc3[C@@H]12 | 4.1 |